# Calculated reaction thermochemistry (gas phase, 298.15 K, machine-learned potential, ±0.6 kcal/mol)

reaction	type	reaction enthalpy (kcal/mol)	Gibbs energy of reaction (kcal/mol)
NCC(Br)CO + ammonia, N = NCC(N)CO + hydrogen bromide, Br	exchange of bromine for amino	3.9	4.7
NCC(Br)CO + methane, C = CC(Br)CO + methylamine, CN	exchange of groups with methane	5.3	2.9
NCC(Br)CO + chlorine, ClCl = NCC(Br)C(O)Cl + hydrogen chloride, Cl	chlorination of a saturated carbon	-33.4	-32.6
NCC(Br)CO + chlorine, ClCl = NC(Cl)C(Br)CO + hydrogen chloride, Cl	chlorination of a saturated carbon	-32.8	-32.4
Clc1ccn[nH]1 + nitric acid, O[N+](=O)[O-] = O=[N+]([O-])c1cn[nH]c1Cl + water, O	nitration of the aromatic ring with nitric acid	-24.6	-23.3
Clc1ccn[nH]1 + nitric acid, O[N+](=O)[O-] = O=[N+]([O-])c1cc(Cl)[nH]n1 + water, O	nitration of the aromatic ring with nitric acid	-25.3	-24.1
Clc1ccn[nH]1 + chlorine, ClCl = Clc1cn[nH]c1Cl + hydrogen chloride, Cl	chlorination of the aromatic ring	-24.9	-24.6
Clc1ccn[nH]1 + chlorine, ClCl = Clc1cc(Cl)[nH]n1 + hydrogen chloride, Cl	chlorination of the aromatic ring	-27.2	-26.7
OCC1CCN(CO)C1 = O=CC1CCN(CO)C1 + hydrogen, [H][H]	loss of hydrogen from the alcohol	19.1	9.7
OCC1CCN(CO)C1 = O=CN1CCC(CO)C1 + hydrogen, [H][H]	loss of hydrogen from the alcohol	2.5	-6.8
OCC1CCN(CO)C1 + chlorine, ClCl = OCN1CCC(C(O)Cl)C1 + hydrogen chloride, Cl	chlorination of a saturated carbon	-35.6	-34.8
OCC1CCN(CO)C1 + chlorine, ClCl = OCN1CCC(Cl)(CO)C1 + hydrogen chloride, Cl	chlorination of a saturated carbon	-31.5	-30.9
CP(C)c1cnn[nH]1 + nitric acid, O[N+](=O)[O-] = CP(C)c1[nH]nnc1[N+](=O)[O-] + water, O	nitration of the aromatic ring with nitric acid	-25.2	-23.2
CP(C)c1cnn[nH]1 + chlorine, ClCl = CP(CCl)c1cnn[nH]1 + hydrogen chloride, Cl	chlorination of a saturated carbon	-27.3	-26.4
CP(C)c1cnn[nH]1 + chlorine, ClCl = CP(C)c1[nH]nnc1Cl + hydrogen chloride, Cl	chlorination of the aromatic ring	-27.4	-26.6
C#CCC=CC(=O)CC + methane, C = ethylacetylene, C#CCC + C=CC(=O)CC	exchange of groups with methane	5.3	3.5
C#CCC=CC(=O)CC + hydroxylamine, NO = C#CCC=CC(CC)=NO + water, O	oxime formation	-10.9	-8.9
C#CCC=CC(=O)CC + hydrogen, [H][H] = C#CCCCC(=O)CC	hydrogenation of the C=C bond	-28.7	-19.8
C#CCC=CC(=O)CC + water, O = C#CCC=CC(O)(O)CC	hydration of the carbonyl group	-2.9	9.1
CN(C)CC(C)(C)O + methane, C = 2-propanol, CC(C)O + CCN(C)C	exchange of groups with methane	7.4	4.6
CN(C)CC(C)(C)O + chlorine, ClCl = CN(C)CC(C)(O)CCl + hydrogen chloride, Cl	chlorination of a saturated carbon	-29.6	-28.9
CN(C)CC(C)(C)O = C=C(C)CN(C)C + water, O	loss of water	12.8	1.0
CN(C)CC(C)(C)O = CC(C)=CN(C)C + water, O	loss of water	14.1	1.8